## Conformers, computed (gas phase, atoms numbered as in the SMILES, hydrogens last, from a machine-learned potential, ±0.1 kcal/mol)

### CNc1c(F)cnc(NN)c1C=O

conformer: shape | relative energy (kcal/mol)
1: C1-N2-C3-C4 4°; N7-C8-N9-N10 7°; C8-N9-N10-H20 -89°; C8-C11-C12-O13 176°; hydrogen bond N2-H···O13 1.82 Å | 0.00
2: C1-N2-C3-C4 12°; N7-C8-N9-N10 129°; C8-N9-N10-H20 -87°; C8-C11-C12-O13 174°; hydrogen bond N2-H···O13 1.83 Å | 1.86
3: C1-N2-C3-C4 -10°; N7-C8-N9-N10 -122°; C8-N9-N10-H20 25°; C8-C11-C12-O13 -174°; hydrogen bond N2-H···O13 1.85 Å | 3.05

### CNc1c(F)coc1F

1: C1-N2-C3-C4 163° | 0.00
2: C1-N2-C3-C4 -62° | 0.25

### CNc1c(F)n[nH]c1N(C)c1ccc2c(c1)CCC2

1: C1-N2-C3-C4 -120°; N7-C8-N9-C10 -119°; C8-N9-C11-C12 39° | 0.00
2: C1-N2-C3-C4 -118°; N7-C8-N9-C10 -121°; C8-N9-C11-C12 -142° | 0.01
3: C1-N2-C3-C4 118°; N7-C8-N9-C10 119°; C8-N9-C11-C12 -41° | 0.01
4: C1-N2-C3-C4 -120°; N7-C8-N9-C10 -119°; C8-N9-C11-C12 -145° | 0.03
5: C1-N2-C3-C4 -118°; N7-C8-N9-C10 -120°; C8-N9-C11-C12 43° | 0.03

### CNc1c(N(C)c2cnnc3c(O)noc23)ccnc1C=O

1: C1-N2-C3-C4 -40°; C3-C4-N5-C6 -68°; C4-N5-C7-C8 153°; C11-C12-O13-H31 0°; N19-C20-C21-O22 -180°; hydrogen bond N2-H···O22 1.89 Å | 0.00
2: C1-N2-C3-C4 -35°; C3-C4-N5-C6 -71°; C4-N5-C7-C8 -19°; C11-C12-O13-H31 0°; N19-C20-C21-O22 -180°; hydrogen bond N2-H···O22 1.89 Å | 0.44
3: C1-N2-C3-C4 -36°; C3-C4-N5-C6 138°; C4-N5-C7-C8 -1°; C11-C12-O13-H31 0°; N19-C20-C21-O22 180°; hydrogen bond N2-H···O22 1.88 Å | 0.66
4: C1-N2-C3-C4 -41°; C3-C4-N5-C6 -67°; C4-N5-C7-C8 149°; C11-C12-O13-H31 -180°; N19-C20-C21-O22 -179°; hydrogen bond N2-H···O22 1.89 Å | 0.68